Heats of reaction (calculated, isolated molecules, 298.15 K, machine-learned potential, ±0.8 kcal/mol)

| reaction | heat of reaction (kcal/mol) | ΔG (kcal/mol) | log10 K |
| --- | --- | --- | --- |
| CC(=O)Nc1cc(C(F)(F)F)c([N+](=O)[O-])o1 + ClCl ⇌ CC(=O)Nc1oc([N+](=O)[O-])c(C(F)(F)F)c1Cl + Cl | -18.8 | -17.6 | 12.9 |
| CC(=O)Nc1cc(C2CC2)c(F)o1 + C ⇌ CC + O=CNc1cc(C2CC2)c(F)o1 | 9.0 | 8.9 | -6.5 |
| CC(=O)Nc1cc(C2CC2)oc1C(N)=O + ClCl ⇌ CC(=O)Nc1c(C(N)=O)oc(C2CC2)c1Cl + Cl | -19.5 | -18.9 | 13.8 |
| CC(=O)Nc1cc(CN)c(C(F)(F)F)o1 + O[N+](=O)[O-] ⇌ CC(=O)Nc1oc(C(F)(F)F)c(CN)c1[N+](=O)[O-] + O | -27.0 | -24.7 | 18.1 |
| CC(=O)Nc1cc(CN)c(C(N)=O)o1 + O ⇌ CC(=O)O + NCc1cc(N)oc1C(N)=O | 1.4 | -1.0 | 0.7 |
| CC(=O)Nc1cc(CN)oc1C1CC1 + C ⇌ CC(=O)Nc1cc(C)oc1C1CC1 + CN | 3.9 | 1.9 | -1.4 |